Calculated reaction thermochemistry (isolated molecules, 298.15 K, ±3 kJ/mol)

reaction: type; ΔH (kJ/mol); ΔG (kJ/mol); log10 K
- CCN=CCC(N)O = CCN=CC=CN + O: reverse of the addition of water to the C=C bond; 22; -27; 4.8
- CN(C)C1CC=CCC1C=N = CN(C)C=CC=N + C=CC=C: reverse of the Diels-Alder reaction with 1,3-butadiene; 114; 51; -8.9
- CN(C=CC=NS)CCl + Cl = CN(C)C=CC=NS + ClCl: reverse of the chlorination of a saturated carbon; 133; 130; -22.7
- CN(CCl)N=CC=CCO + Cl = CN(C)N=CC=CCO + ClCl: reverse of the chlorination of a saturated carbon; 131; 130; -22.7